Proton affinities (calculated, isolated molecules, 298.15 K, ±0.5 kcal/mol):

C#CCC(=O)C=CCN(C)C

ion formed,atom,proton affinity (kcal/mol)
C#CCC(=O)C=CC[NH+](C)C,N,228.4

CCC(Cl)=C=O

ion formed,atom,proton affinity (kcal/mol)
CCC(Cl)=C=[OH+],O,160.9

COC(=O)CCC(C)SC

ion formed,atom,proton affinity (kcal/mol)
COC(=[OH+])CCC(C)SC,O,213.3
COC(=O)CCC(C)[SH+]C,S,212.4

CCc1ccc(C(=O)OC)s1

ion formed,atom,proton affinity (kcal/mol)
CCc1ccc(C(=[OH+])OC)s1,O,206.7

CC(=O)c1ccc(Br)o1

ion formed,atom,proton affinity (kcal/mol)
CC(=[OH+])c1ccc(Br)o1,O,207.6

BrC(CC1CO1)c1ccco1

ion formed,atom,proton affinity (kcal/mol)
BrC(CC1C[OH+]1)c1ccco1,O,200.4